Conformers of O=C(/C=C(/O)C(F)F)CCc1ccccc1 (calculated, gas phase, atoms numbered as in the SMILES, hydrogens last, ±0.4 kJ/mol)

conformer: shape | ΔE (kJ/mol)
1: O1-C2-C3-C4 6°; C3-C4-O5-H18 -172°; C3-C4-C6-F7 152°; O1-C2-C9-C10 -1°; C2-C9-C10-C11 180° | 0.0
2: O1-C2-C3-C4 19°; C3-C4-O5-H18 -169°; C3-C4-C6-F7 -96°; O1-C2-C9-C10 -68°; C2-C9-C10-C11 -56° | 0.4
3: O1-C2-C3-C4 7°; C3-C4-O5-H18 -172°; C3-C4-C6-F7 -90°; O1-C2-C9-C10 72°; C2-C9-C10-C11 62° | 0.6
4: O1-C2-C3-C4 9°; C3-C4-O5-H18 173°; C3-C4-C6-F7 -153°; O1-C2-C9-C10 -114°; C2-C9-C10-C11 59° | 4.6